## Calculated isomers (isolated molecules, 298.15 K, machine-learned potential, ±0.013 eV)

### C10H18FN4O4PS2

isomer	relative enthalpy (eV)
CP(C)[C@](N)(C[C@@](C)(F)C(=O)c1nnns1)OCS(C)(=O)=O	0.000
CP(C)[C@](N)(C[C@](C)(F)C(=O)c1nnns1)OCS(C)(=O)=O	0.029

### C13H11NO3

isomer	relative enthalpy (eV)
C=CO[C@H](/C=C\C(=O)O)c1ccc(C#N)cc1	0.000
C=CO[C@H](/C=C/C(=O)O)c1ccc(C#N)cc1	0.016